Reaction enthalpies from bond strengths, calculated (gas phase, 298.15 K, bond dissociation enthalpies in kcal/mol, from a machine-learned potential, ±0.5 kcal/mol):

COCNC(=O)CCl + F (hydrogen fluoride) -> COCF + NC(=O)CCl; broken C-N in COCNC(=O)CCl 99.1, F-H in F (hydrogen fluoride) 136.3; formed C-F in COCF 115.9, N-H in NC(=O)CCl 115.0; ΔH 235.4 - 230.9 = 4.5 kcal/mol

CCC1CN(C(C)=O)CCO1 + Br (hydrogen bromide) -> CC(=O)N1CCOC(Br)C1 + CC (ethane); broken C-C in CCC1CN(C(C)=O)CCO1 89.4, Br-H in Br (hydrogen bromide) 87.2; formed C-Br in CC(=O)N1CCOC(Br)C1 71.8, C-H in CC (ethane) 101.0; ΔH 176.6 - 172.8 = 3.8 kcal/mol